## Vibrations, calculated (isolated molecules, harmonic)

### CP(C)[C@@H]1CC[C@H](Cc2ccccc2)C1, C14H21P

Harmonic vibrations (cm^-1): 5, 31, 37, 48, 83, 116, 162, 188, 198, 209, 217, 263, 279, 327, 336, 350, 411, 416, 475, 542, 589, 607, 629, 686, 711, 726, 731, 767, 821, 826, 836, 857, 863, 877, 901, 916, 928, 940, 962, 967, 986, 988, 1003, 1019, 1032, 1050, 1063, 1082, 1108, 1118, 1150, 1167, 1175, 1198, 1226, 1234, 1260, 1265, 1283, 1307, 1314, 1325, 1329, 1334, 1335, 1349, 1362, 1366, 1395, 1466, 1468, 1477, 1481, 1486, 1487, 1490, 1495, 1512, 1533, 1632, 1654, 2996, 3007, 3014, 3020, 3022, 3025, 3033, 3044, 3073, 3083, 3098, 3102, 3109, 3109, 3124, 3125, 3165, 3170, 3184, 3194, 3206
Zero-point energy: 198.3 kcal/mol
Entropy at 298.15 K (vibrations below 60 cm^-1 counted as 60): 530.8 J/(mol K)
Rotational constants (GHz): 1.020, 0.250, 0.219

### CP(C)[C@@H]1CC[C@H](Oc2ccccc2)C1, C13H19OP

Harmonic vibrations (cm^-1): 36, 53, 62, 77, 120, 167, 188, 200, 206, 234, 246, 262, 313, 331, 368, 392, 421, 464, 519, 527, 591, 622, 672, 697, 704, 727, 758, 766, 818, 824, 835, 860, 866, 892, 899, 911, 934, 945, 963, 978, 980, 996, 1006, 1017, 1042, 1049, 1069, 1104, 1106, 1156, 1170, 1194, 1211, 1240, 1271, 1275, 1289, 1310, 1316, 1327, 1331, 1348, 1352, 1356, 1361, 1389, 1460, 1466, 1475, 1479, 1481, 1490, 1496, 1503, 1532, 1634, 1651, 3025, 3030, 3031, 3044, 3051, 3058, 3065, 3107, 3111, 3112, 3114, 3119, 3123, 3126, 3183, 3189, 3203, 3212, 3219
Zero-point energy: 183.7 kcal/mol
Entropy at 298.15 K (vibrations below 60 cm^-1 counted as 60): 512.1 J/(mol K)
Rotational constants (GHz): 0.857, 0.355, 0.306